Computed reaction thermochemistry (gas phase, 298.15 K, from a machine-learned potential, ±3 kJ/mol)

reaction: ΔH (kJ/mol)
C#CCN=CCC(C)(C)C + ClCl (chlorine) -> C#CCN=CCC(C)(C)CCl + Cl (hydrogen chloride): -123
C#CCN=CCC(C)(C)C + C (methane) -> C#CCN=CC + CC(C)(C)C (neopentane): 7
O=C1CC(F)CCN1[N+](=O)[O-] + ClCl (chlorine) -> O=C1CC(F)C(Cl)CN1[N+](=O)[O-] + Cl (hydrogen chloride): -115
O=C1CC(F)CCN1[N+](=O)[O-] + ClCl (chlorine) -> O=C1CC(F)(Cl)CCN1[N+](=O)[O-] + Cl (hydrogen chloride): -128
CCCOC(=O)C(C)N + C (methane) -> CCC (propane) + COC(=O)C(C)N: 24
CCCOC(=O)C(C)N + ClCl (chlorine) -> CCC(Cl)OC(=O)C(C)N + Cl (hydrogen chloride): -130